Bond strengths, calculated (gas phase, 298.15 K, some bonds left out, machine-learned potential, ±3 kJ/mol)

CSc1cscc1C1CC1

bond: radicals formed | bond dissociation enthalpy (kJ/mol)
C-H: CSc1[c]scc1C1CC1 + hydrogen atom, [H] | 495
C-H: CSc1cs[c]c1C1CC1 + hydrogen atom, [H] | 489
C-C: CSc1[c]csc1 + [CH]1CC1 | 487
C-H: CSc1cscc1C1[CH]C1 + hydrogen atom, [H] | 454
C-H: CSc1cscc1[C]1CC1 + hydrogen atom, [H] | 411
C-H: [CH2]Sc1cscc1C1CC1 + hydrogen atom, [H] | 396
C-S: C[S] + [c]1cscc1C1CC1 | 371
C-S: methyl radical, [CH3] + [S]c1cscc1C1CC1 | 273

C=CC(O)c1snnc1CNc1ccncn1

C-H: C=CC(O)c1snnc1CNc1[c]cncn1 + hydrogen atom, [H] | 479
O-H: C=CC([O])c1snnc1CNc1ccncn1 + hydrogen atom, [H] | 468
C-H: [CH]=CC(O)c1snnc1CNc1ccncn1 + hydrogen atom, [H] | 467
C-H: C=[C]C(O)c1snnc1CNc1ccncn1 + hydrogen atom, [H] | 458
C-H: C=CC(O)c1snnc1CNc1ccn[c]n1 + hydrogen atom, [H] | 457
C-N: C=CC(O)c1snnc1C[NH] + [c]1ccncn1 | 454
C-H: C=CC(O)c1snnc1CNc1c[c]ncn1 + hydrogen atom, [H] | 452
C-C: C=CC(O)c1[c]nns1 + [CH2]Nc1ccncn1 | 437
N-H: C=CC(O)c1snnc1C[N]c1ccncn1 + hydrogen atom, [H] | 422
C-C: C=C[CH]O + [c]1snnc1CNc1ccncn1 | 392
C-H: C=CC(O)c1snnc1[CH]Nc1ccncn1 + hydrogen atom, [H] | 358
C-C: vinyl radical, [CH]=C + O[CH]c1snnc1CNc1ccncn1 | 339
C-O: C=C[CH]c1snnc1CNc1ccncn1 + hydroxyl radical, [OH] | 336
C-N: [CH2]c1nnsc1C(O)C=C + [NH]c1ccncn1 | 327
C-H: C=C[C](O)c1snnc1CNc1ccncn1 + hydrogen atom, [H] | 290

COc1ncc(Cc2ccccc2)cn1

C-H: COc1ncc(Cc2cc[c]cc2)cn1 + hydrogen atom, [H] | 473
C-H: COc1ncc(Cc2c[c]ccc2)cn1 + hydrogen atom, [H] | 471
C-H: COc1ncc(Cc2[c]cccc2)cn1 + hydrogen atom, [H] | 471
C-O: methoxy radical, C[O] + [c]1ncc(Cc2ccccc2)cn1 | 449
C-H: COc1n[c]c(Cc2ccccc2)cn1 + hydrogen atom, [H] | 445
C-H: [CH2]Oc1ncc(Cc2ccccc2)cn1 + hydrogen atom, [H] | 413
C-C: COc1nc[c]cn1 + benzyl radical, [CH2]c1ccccc1 | 391
C-C: [CH2]c1cnc(OC)nc1 + phenyl radical, [c]1ccccc1 | 381
C-H: COc1ncc([CH]c2ccccc2)cn1 + hydrogen atom, [H] | 348
C-O: methyl radical, [CH3] + [O]c1ncc(Cc2ccccc2)cn1 | 326

CON1CCC(N(C)C)CC1=O

C-H: CON1C[CH]C(N(C)C)CC1=O + hydrogen atom, [H] | 420
C-H: [CH2]ON1CCC(N(C)C)CC1=O + hydrogen atom, [H] | 415
C-H: CON1CCC(N(C)C)[CH]C1=O + hydrogen atom, [H] | 396
C-H: CON1[CH]CC(N(C)C)CC1=O + hydrogen atom, [H] | 385
C-H: [CH2]N(C)C1CCN(OC)C(=O)C1 + hydrogen atom, [H] | 384
C-H: CON1CC[C](N(C)C)CC1=O + hydrogen atom, [H] | 383
C-N: CON1CC[CH]CC1=O + C[N]C | 326
C-N: C[N]C1CCN(OC)C(=O)C1 + methyl radical, [CH3] | 323
N-O: methoxy radical, C[O] + CN(C)C1CC[N]C(=O)C1 | 248
C-O: methyl radical, [CH3] + CN(C)C1CCN([O])C(=O)C1 | 244

CN1CCC(C=O)CC1

C-H: CN1C[CH]C(C=O)CC1 + hydrogen atom, [H] | 421
C-H: [CH2]N1CCC(C=O)CC1 + hydrogen atom, [H] | 389
C-H: CN1[CH]CC(C=O)CC1 + hydrogen atom, [H] | 384
C-H: CN1CCC([C]=O)CC1 + hydrogen atom, [H] | 373
C-H: CN1CC[C](C=O)CC1 + hydrogen atom, [H] | 363
C-C: CN1CC[CH]CC1 + formyl radical, [CH]=O | 347
C-N: methyl radical, [CH3] + O=CC1CC[N]CC1 | 340

CCC(N)C(=O)NCCc1ccccc1

C-H: CCC(N)C(=O)NCCc1cc[c]cc1 + hydrogen atom, [H] | 472
C-H: CCC(N)C(=O)NCCc1c[c]ccc1 + hydrogen atom, [H] | 471
C-H: CCC(N)C(=O)NCCc1[c]cccc1 + hydrogen atom, [H] | 470
N-H: CCC(N)C(=O)[N]CCc1ccccc1 + hydrogen atom, [H] | 462
C-C: [CH2]CNC(=O)C(N)CC + phenyl radical, [c]1ccccc1 | 440
C-H: [CH2]CC(N)C(=O)NCCc1ccccc1 + hydrogen atom, [H] | 421
N-H: CCC([NH])C(=O)NCCc1ccccc1 + hydrogen atom, [H] | 420
C-N: CCC(N)C([NH])=O + [CH2]Cc1ccccc1 | 418
C-N: CCC(N)[C]=O + [NH]CCc1ccccc1 | 416
C-H: C[CH]C(N)C(=O)NCCc1ccccc1 + hydrogen atom, [H] | 411
C-H: CCC(N)C(=O)N[CH]Cc1ccccc1 + hydrogen atom, [H] | 392
C-C: methyl radical, [CH3] + [CH2]C(N)C(=O)NCCc1ccccc1 | 377
C-H: CCC(N)C(=O)NC[CH]c1ccccc1 + hydrogen atom, [H] | 375
C-C: CC[CH]N + O=[C]NCCc1ccccc1 | 350
C-N: CC[CH]C(=O)NCCc1ccccc1 + amino radical, [NH2] | 347
C-H: CC[C](N)C(=O)NCCc1ccccc1 + hydrogen atom, [H] | 344
C-C: ethyl radical, [CH2]C + N[CH]C(=O)NCCc1ccccc1 | 306
C-C: [CH2]NC(=O)C(N)CC + benzyl radical, [CH2]c1ccccc1 | 303

N#Cc1ccc(C(Cc2ccncc2)N=O)cc1

C-C: [C]#N + O=NC(Cc1ccncc1)c1cc[c]cc1 | 558
C-H: N#Cc1[c]cc(C(Cc2ccncc2)N=O)cc1 + hydrogen atom, [H] | 480
C-H: N#Cc1c[c]c(C(Cc2ccncc2)N=O)cc1 + hydrogen atom, [H] | 475
C-H: N#Cc1ccc(C(Cc2[c]cncc2)N=O)cc1 + hydrogen atom, [H] | 474
C-H: N#Cc1ccc(C(Cc2c[c]ncc2)N=O)cc1 + hydrogen atom, [H] | 450
C-H: N#Cc1ccc(C([CH]c2ccncc2)N=O)cc1 + hydrogen atom, [H] | 380
C-C: N#Cc1cc[c]cc1 + O=N[CH]Cc1ccncc1 | 306
C-H: N#Cc1ccc([C](Cc2ccncc2)N=O)cc1 + hydrogen atom, [H] | 279
C-C: N#Cc1ccc([CH]N=O)cc1 + [CH2]c1ccncc1 | 193
C-N: N#Cc1ccc([CH]Cc2ccncc2)cc1 + [N]=O | 114